Isomers (computed, gas phase, 298.15 K):

C8H14N2 (±0.009 eV):

{"isomer": "CN(C)/N=C/C=C/C1CC1", "enthalpy_above_the_lowest_of_these_ev": 0.000}
{"isomer": "CN(C)/N=C/C=C\\C1CC1", "enthalpy_above_the_lowest_of_these_ev": 0.056}
{"isomer": "CN(C)/N=C\\C=C\\C1CC1", "enthalpy_above_the_lowest_of_these_ev": 0.155}
{"isomer": "CN(C)/N=C\\C=C/C1CC1", "enthalpy_above_the_lowest_of_these_ev": 0.221}

C9H14FN3O (±0.01 eV):

{"isomer": "C[C@@H]1CCC[C@@]1(F)[C@@H](O)c1cnn[nH]1", "enthalpy_above_the_lowest_of_these_ev": 0.000}
{"isomer": "C[C@@H]1CCC[C@@]1(F)[C@H](O)c1cnn[nH]1", "enthalpy_above_the_lowest_of_these_ev": 0.007}
{"isomer": "C[C@@H]1CCC[C@]1(F)[C@H](O)c1cnn[nH]1", "enthalpy_above_the_lowest_of_these_ev": 0.051}
{"isomer": "C[C@@H]1CCC[C@]1(F)[C@@H](O)c1cnn[nH]1", "enthalpy_above_the_lowest_of_these_ev": 0.059}

C7H16NP (±0.018 eV):

{"isomer": "CP(C)N1CCCCC1", "enthalpy_above_the_lowest_of_these_ev": 0.000}
{"isomer": "CP(C)[C@@H]1CC[C@@H](N)C1", "enthalpy_above_the_lowest_of_these_ev": 0.121}
{"isomer": "CP(C)[C@@H]1CCCCN1", "enthalpy_above_the_lowest_of_these_ev": 0.260}
{"isomer": "CP(C)[C@@H]1CCCNC1", "enthalpy_above_the_lowest_of_these_ev": 0.288}
{"isomer": "C[C@@H]1NCC[C@H]1P(C)C", "enthalpy_above_the_lowest_of_these_ev": 0.314}
{"isomer": "CC(C)/C=N/CP(C)C", "enthalpy_above_the_lowest_of_these_ev": 0.591}
{"isomer": "C=C(C)C[C@@H](N)P(C)C", "enthalpy_above_the_lowest_of_these_ev": 0.705}
{"isomer": "CCC/C(=N\\C)P(C)C", "enthalpy_above_the_lowest_of_these_ev": 0.754}
{"isomer": "CP(C)[C@@H]1CC[C@H]1CN", "enthalpy_above_the_lowest_of_these_ev": 0.985}
{"isomer": "CC(C)[N@@]1C[C@@H]1P(C)C", "enthalpy_above_the_lowest_of_these_ev": 1.232}
{"isomer": "CN(C)[C@@H]1C[C@H]1P(C)C", "enthalpy_above_the_lowest_of_these_ev": 1.410}
{"isomer": "CN(C)[P@@H]CC1CCC1", "enthalpy_above_the_lowest_of_these_ev": 1.496}